**Computed proton affinities (isolated molecules, 298.15 K, ±2 kJ/mol)**

**N#CCCCCCC(F)(F)F**

| ion formed | atom | proton affinity (kJ/mol) |
| --- | --- | --- |
| [NH+]#CCCCCCC(F)(F)F | N | 802 |

**CC(=O)c1ccccc1C#N**

| ion formed | atom | proton affinity (kJ/mol) |
| --- | --- | --- |
| CC(=O)c1ccccc1C#[NH+] | N | 846 |
| CC(=[OH+])c1ccccc1C#N | O | 840 |

**OCCC1(CCO)CC1**

| ion formed | atom | proton affinity (kJ/mol) |
| --- | --- | --- |
| OCCC1(CC[OH2+])CC1 | O | 887 |

**CN(C)COCO**

| ion formed | atom | proton affinity (kJ/mol) |
| --- | --- | --- |
| C[NH+](C)COCO | N | 959 |

**CC(=O)NC1CCCCC1NC(C)=O**

| ion formed | atom | proton affinity (kJ/mol) |
| --- | --- | --- |
| CC(=O)NC1CCCCC1NC(C)=[OH+] | O | 949 |

**CC(=O)CCCCC#N**

| ion formed | atom | proton affinity (kJ/mol) |
| --- | --- | --- |
| CC(=[OH+])CCCCC#N | O | 864 |
| CC(=O)CCCCC#[NH+] | N | 827 |